Conformers, computed (gas phase, atoms numbered as in the SMILES, hydrogens last, from a machine-learned potential, ±0.4 kJ/mol)

**CC(C)c1cc(-c2ccco2)on1**

conformer,shape,ΔE (kJ/mol)
1,C1-C2-C4-C5 -62°; C5-C6-C7-C8 -180°,0.00
2,C1-C2-C4-C5 118°; C5-C6-C7-C8 180°,4.46
3,C1-C2-C4-C5 -62°; C5-C6-C7-C8 -1°,7.76
4,C1-C2-C4-C5 118°; C5-C6-C7-C8 -1°,11.89

**COC(=O)[C@@H]1CCCN[C@H]1CCc1ccc(C(N)=O)nn1**

conformer,shape,ΔE (kJ/mol)
1,C1-O2-C3-O4 0°; O2-C3-C5-C6 -124°; N9-C10-C11-C12 75°; C10-C11-C12-C13 -65°; C11-C12-C13-C14 -74°; C3 on C5 equatorial; C11 on C10 equatorial,0.00
2,C1-O2-C3-O4 4°; O2-C3-C5-C6 -135°; N9-C10-C11-C12 67°; C10-C11-C12-C13 179°; C11-C12-C13-C14 96°; C3 on C5 equatorial; C11 on C10 equatorial,0.78
3,C1-O2-C3-O4 2°; O2-C3-C5-C6 -112°; N9-C10-C11-C12 -176°; C10-C11-C12-C13 59°; C11-C12-C13-C14 27°; C3 on C5 equatorial; C11 on C10 equatorial,2.58
4,C1-O2-C3-O4 -1°; O2-C3-C5-C6 -101°; N9-C10-C11-C12 -66°; C10-C11-C12-C13 178°; C11-C12-C13-C14 -4°; C3 on C5 equatorial; C11 on C10 equatorial,4.92
5,C1-O2-C3-O4 0°; O2-C3-C5-C6 58°; N9-C10-C11-C12 80°; C10-C11-C12-C13 -63°; C11-C12-C13-C14 116°; C3 on C5 equatorial; C11 on C10 equatorial,7.45

**CO[C@@]1(C(C)(C)CC#N)C[C@H](N)O[C@@]1(C=O)CO**

conformer,shape,ΔE (kJ/mol)
1,C1-O2-C3-C4 -159°; O2-C3-C4-C5 -58°; C3-C4-C7-C8 -177°; C10-C11-N12-H33 175°; O13-C14-C15-O16 -29°; hydrogen bond N12-H···O16 2.24 Å,0.00
2,C1-O2-C3-C4 -157°; O2-C3-C4-C5 64°; C3-C4-C7-C8 175°; C10-C11-N12-H33 175°; O13-C14-C15-O16 -31°; hydrogen bond N12-H···O16 2.23 Å,1.26
3,C1-O2-C3-C4 -115°; O2-C3-C4-C5 172°; C3-C4-C7-C8 178°; C10-C11-N12-H33 -67°; O13-C14-C15-O16 -27°; hydrogen bond N12-H···O16 2.24 Å,6.56
4,C1-O2-C3-C4 -109°; O2-C3-C4-C5 67°; C3-C4-C7-C8 -77°; C10-C11-N12-H33 180°; O13-C14-C15-O16 -13°; hydrogen bond O18-H···O13 2.18 Å,15.83
5,C1-O2-C3-C4 -152°; O2-C3-C4-C5 -68°; C3-C4-C7-C8 63°; C10-C11-N12-H33 179°; O13-C14-C15-O16 137°,18.45

**CO[C@@]1(C(C)(C)CC#N)C[C@H](N)O[C@]1(C=O)CO**

conformer,shape,ΔE (kJ/mol)
1,C1-O2-C3-C4 -155°; O2-C3-C4-C5 64°; C3-C4-C7-C8 177°; C10-C11-N12-H33 46°; O13-C14-C15-O16 -162°,0.00
2,C1-O2-C3-C4 -113°; O2-C3-C4-C5 -59°; C3-C4-C7-C8 -73°; C10-C11-N12-H33 170°; O13-C14-C15-O16 -143°; hydrogen bond O18-H···O16 1.97 Å,3.85
3,C1-O2-C3-C4 -117°; O2-C3-C4-C5 65°; C3-C4-C7-C8 -82°; C10-C11-N12-H33 179°; O13-C14-C15-O16 30°,6.27
4,C1-O2-C3-C4 -161°; O2-C3-C4-C5 62°; C3-C4-C7-C8 174°; C10-C11-N12-H33 178°; O13-C14-C15-O16 -8°,15.34
5,C1-O2-C3-C4 -114°; O2-C3-C4-C5 -173°; C3-C4-C7-C8 174°; C10-C11-N12-H33 72°; O13-C14-C15-O16 32°,17.22

**O=C(Oc1ncns1)[C@@]12C[C@@H]([N+](=O)[O-])N[C@@H]1CS[C@H]2C(F)(F)F**

conformer,shape,ΔE (kJ/mol)
1,O1-C2-O3-C4 2°; C2-O3-C4-N5 178°; O1-C2-C9-C10 28°; C10-C11-N12-O13 94°; S18-C19-C20-F21 -61°,0.00
2,O1-C2-O3-C4 -3°; C2-O3-C4-N5 -178°; O1-C2-C9-C10 -133°; C10-C11-N12-O13 123°; S18-C19-C20-F21 64°,2.23
3,O1-C2-O3-C4 5°; C2-O3-C4-N5 180°; O1-C2-C9-C10 21°; C10-C11-N12-O13 120°; S18-C19-C20-F21 -58°,9.10
4,O1-C2-O3-C4 -4°; C2-O3-C4-N5 -179°; O1-C2-C9-C10 -144°; C10-C11-N12-O13 -60°; S18-C19-C20-F21 -57°,10.01

**O=C(Oc1ncns1)[C@@]12C[C@H]([N+](=O)[O-])N[C@@H]1CS[C@@H]2C(F)(F)F**

conformer,shape,ΔE (kJ/mol)
1,O1-C2-O3-C4 0°; C2-O3-C4-N5 180°; O1-C2-C9-C10 3°; C10-C11-N12-O13 56°; S18-C19-C20-F21 -59°,0.00
2,O1-C2-O3-C4 2°; C2-O3-C4-N5 178°; O1-C2-C9-C10 179°; C10-C11-N12-O13 -125°; S18-C19-C20-F21 64°,1.20
3,O1-C2-O3-C4 1°; C2-O3-C4-N5 180°; O1-C2-C9-C10 -8°; C10-C11-N12-O13 -57°; S18-C19-C20-F21 63°,4.48
4,O1-C2-O3-C4 -7°; C2-O3-C4-N5 -80°; O1-C2-C9-C10 -10°; C10-C11-N12-O13 -59°; S18-C19-C20-F21 -58°,17.32